Proton affinities, computed (gas phase, 298.15 K, ±1.9 kJ/mol)

NC(=O)C=CS:

ion formed	atom	proton affinity (kJ/mol)
NC(=[OH+])C=CS	O	874.6

C#CCS(=O)(=O)NCF:

ion formed	atom	proton affinity (kJ/mol)
C#CCS(=O)(=[OH+])NCF	O	769.8

CCCC=CNC(C)=O:

ion formed	atom	proton affinity (kJ/mol)
CCCC=CNC(C)=[OH+]	O	897.2

N#CC=CBr:

ion formed	atom	proton affinity (kJ/mol)
[NH+]#CC=CBr	N	784.7

C#CC1NC1C(=O)O:

ion formed	atom	proton affinity (kJ/mol)
C#CC1[NH2+]C1C(=O)O	N	881.7
C#CC1NC1C(O)=[OH+]	O	823.4

CC(=O)N=CC1CCC1:

ion formed	atom	proton affinity (kJ/mol)
CC(=O)[NH+]=CC1CCC1	N	916.6
CC(=[OH+])N=CC1CCC1	O	877.5

OCCC1=CCC1:

ion formed	atom	proton affinity (kJ/mol)
[OH2+]CCC1=CCC1	O	811.6

NCOC(=O)C(N)S:

ion formed	atom	proton affinity (kJ/mol)
NCOC(=O)C([NH3+])S	N	899.9
NC(S)C(=O)OC[NH3+]	N	882.0